Electron affinities of radicals, computed (isolated molecules, 298.15 K, ±0.6 kcal/mol):

| radical | anion | electron affinity (kcal/mol) |
| --- | --- | --- |
| [NH]C(=O)c1cccc(OCC=O)c1 | [NH-]C(=O)c1cccc(OCC=O)c1 | 75.3 |
| NC(=O)c1cccc(O[CH]C=O)c1 | NC(=O)c1cccc(O[CH-]C=O)c1 | 56.3 |